# Reaction enthalpies from bond strengths, computed (isolated molecules, 298.15 K, bond dissociation enthalpies in kJ/mol, from a machine-learned potential, ±3 kJ/mol)

CC(C)(C)N(C(=O)O)c1ccccc1 + S → Sc1ccccc1 + CC(C)(C)NC(=O)O
Broken: C-N in CC(C)(C)N(C(=O)O)c1ccccc1 421.6, S-H in S 380.5
Formed: C-S in Sc1ccccc1 366.4, N-H in CC(C)(C)NC(=O)O 454.1
ΔH = 802.1 - 820.5 = -18.4 kJ/mol

CCNC(=O)c1cccc(N(C)C)c1 + Br → CBr + CNC(=O)c1cccc(N(C)C)c1
Broken: C-C in CCNC(=O)c1cccc(N(C)C)c1 347.7, Br-H in Br 364.7
Formed: C-Br in CBr 293.5, C-H in CNC(=O)c1cccc(N(C)C)c1 389.7
ΔH = 712.4 - 683.2 = 29.2 kJ/mol